## Computed electron affinities of radicals (gas phase, 298.15 K, ±0.6 kcal/mol)

radical: anion, electron affinity (kcal/mol)
[CH2]S(=O)(=O)CC(O)=CC1CCC1: [CH2-]S(=O)(=O)CC(O)=CC1CCC1, 61.5
CS(=O)(=O)[CH]C(O)=CC1CCC1: CS(=O)(=O)[CH-]C(O)=CC1CCC1, 50.8
CS(=O)(=O)CC([O])=CC1CCC1: CS(=O)(=O)CC([O-])=CC1CCC1, 56.8
[CH2]S(=O)(=O)CC(O)=CCc1ccccc1: [CH2-]S(=O)(=O)CC(O)=CCc1ccccc1, 63.0
CS(=O)(=O)[CH]C(O)=CCc1ccccc1: CS(=O)(=O)[CH-]C(O)=CCc1ccccc1, 52.1
CS(=O)(=O)CC([O])=CCc1ccccc1: CS(=O)(=O)CC([O-])=CCc1ccccc1, 60.2
[CH2]S(=O)(=O)CC(O)=C[SiH3]: [CH2-]S(=O)(=O)CC(O)=C[SiH3], 65.7
CS(=O)(=O)[CH]C(O)=C[SiH3]: CS(=O)(=O)[CH-]C(O)=C[SiH3], 60.4
CS(=O)(=O)CC([O])=C[SiH3]: CS(=O)(=O)CC([O-])=C[SiH3], 69.3
[CH2]S(=O)(=O)CC(O)=Cc1ccc(Cl)cc1: [CH2-]S(=O)(=O)CC(O)=Cc1ccc(Cl)cc1, 67.6
CS(=O)(=O)[CH]C(O)=Cc1ccc(Cl)cc1: CS(=O)(=O)[CH-]C(O)=Cc1ccc(Cl)cc1, 57.3
CS(=O)(=O)CC([O])=Cc1ccc(Cl)cc1: CS(=O)(=O)CC([O-])=Cc1ccc(Cl)cc1, 65.6